Conformers (calculated, isolated molecules, atoms numbered as in the SMILES, hydrogens last, ±0.004 eV)

O=C(CBr)C(=O)COC(F)(F)F

conformer: shape | ΔE (eV)
1: O1-C2-C3-Br4 -104°; O1-C2-C5-O6 -161°; C2-C5-C7-O8 -178°; C5-C7-O8-C9 97°; C7-O8-C9-F10 -174° | 0.000
2: O1-C2-C3-Br4 -105°; O1-C2-C5-O6 -158°; C2-C5-C7-O8 -179°; C5-C7-O8-C9 -94°; C7-O8-C9-F10 173° | 0.001
3: O1-C2-C3-Br4 -105°; O1-C2-C5-O6 -160°; C2-C5-C7-O8 -179°; C5-C7-O8-C9 179°; C7-O8-C9-F10 -180° | 0.002
4: O1-C2-C3-Br4 -1°; O1-C2-C5-O6 179°; C2-C5-C7-O8 179°; C5-C7-O8-C9 178°; C7-O8-C9-F10 179° | 0.043

O=C(CBr)C(=O)Cc1ccc(F)cc1

1: O1-C2-C3-Br4 108°; O1-C2-C5-O6 148°; C2-C5-C7-C8 -71°; C5-C7-C8-C9 -79° | 0.000
2: O1-C2-C3-Br4 -101°; O1-C2-C5-O6 -172°; C2-C5-C7-C8 -85°; C5-C7-C8-C9 -76° | 0.048
3: O1-C2-C3-Br4 -102°; O1-C2-C5-O6 -168°; C2-C5-C7-C8 -87°; C5-C7-C8-C9 97° | 0.050
4: O1-C2-C3-Br4 1°; O1-C2-C5-O6 166°; C2-C5-C7-C8 -78°; C5-C7-C8-C9 -79° | 0.064
5: O1-C2-C3-Br4 1°; O1-C2-C5-O6 167°; C2-C5-C7-C8 -80°; C5-C7-C8-C9 95° | 0.065

O=C(CC(F)(F)F)C(=O)CC(F)(F)F

1: O1-C2-C3-C4 0°; C2-C3-C4-F5 180°; O1-C2-C8-O9 -180°; C2-C8-C10-C11 -180°; C8-C10-C11-F12 61° | 0.000
2: O1-C2-C3-C4 -89°; C2-C3-C4-F5 -176°; O1-C2-C8-O9 -167°; C2-C8-C10-C11 -178°; C8-C10-C11-F12 180° | 0.010
3: O1-C2-C3-C4 -100°; C2-C3-C4-F5 63°; O1-C2-C8-O9 -149°; C2-C8-C10-C11 83°; C8-C10-C11-F12 63° | 0.010
4: O1-C2-C3-C4 82°; C2-C3-C4-F5 176°; O1-C2-C8-O9 -178°; C2-C8-C10-C11 95°; C8-C10-C11-F12 64° | 0.028